## Calculated heats of reaction (gas phase, 298.15 K, machine-learned potential, ±2 kJ/mol)

reaction: ΔH (kJ/mol); ΔG (kJ/mol)
- BrCc1cccs1 + ClCl ⇌ ClC(Br)c1cccs1 + Cl: -102.4; -99.3